Distorted molecules: calculated positions (Å), displacements from the relaxed shape (Å), forces (eV/Å, ±0.009) and work on the way back, half of force times distance (eV); atoms in the order of the SMILES, hydrogens last

N#C[C@@H](Cc1cccs1)c1ccc([N+](=O)[O-])cc1

N1: at (0.365, 2.223, 3.807); moved by (0.000, 0.000, 0.000); force (0.014, -0.026, -0.070); work (0.000)
C2: at (0.574, 1.828, 2.740); moved by (0.000, 0.000, 0.000); force (-0.023, 0.022, 0.078); work (0.000)
C3: at (0.850, 1.276, 1.410); moved by (0.000, 0.000, 0.000); force (0.032, 0.020, 0.005); work (0.000)
C4: at (1.816, 0.069, 1.557); moved by (0.000, 0.000, 0.000); force (0.076, 0.122, 0.049); work (0.000)
C5: at (2.197, -0.506, 0.234); moved by (0.000, 0.000, 0.000); force (0.059, 0.774, 0.927); work (0.000)
C6: at (1.701, -1.629, -0.366); moved by (0.000, 0.000, 0.000); force (-1.057, 1.590, 4.336); work (0.000)
C7: at (2.270, -1.669, -1.550); moved by (0.054, 0.167, 0.126); force (-4.129, -10.801, -6.848); work (1.445)
C8: at (3.091, -0.857, -2.050); moved by (0.000, 0.000, 0.000); force (3.877, 4.777, -1.036); work (0.000)
S9: at (3.300, 0.307, -0.811); moved by (0.000, 0.000, 0.000); force (0.441, 1.144, 0.746); work (0.000)
C10: at (-0.422, 0.887, 0.692); moved by (0.000, 0.000, 0.000); force (0.018, -0.009, 0.009); work (0.000)
C11: at (-0.482, 1.006, -0.695); moved by (0.000, 0.000, 0.000); force (-0.006, 0.011, -0.014); work (0.000)
C12: at (-1.606, 0.587, -1.392); moved by (0.000, 0.000, 0.000); force (0.002, -0.002, -0.028); work (0.000)
C13: at (-2.662, 0.046, -0.676); moved by (0.000, 0.000, 0.000); force (-0.006, -0.004, 0.008); work (0.000)
N14: at (-3.855, -0.403, -1.405); moved by (0.000, 0.000, 0.000); force (-0.008, 0.009, -0.022); work (0.000)
O15: at (-4.770, -0.882, -0.752); moved by (0.000, 0.000, 0.000); force (0.003, -0.003, 0.011); work (0.000)
O16: at (-3.858, -0.271, -2.620); moved by (0.000, 0.000, 0.000); force (0.007, -0.002, 0.011); work (0.000)
C17: at (-2.634, -0.083, 0.704); moved by (0.000, 0.000, 0.000); force (0.000, 0.002, -0.007); work (0.000)
C18: at (-1.502, 0.343, 1.385); moved by (0.000, 0.000, 0.000); force (-0.013, 0.002, 0.010); work (0.000)
H19: at (1.358, 2.051, 0.832); moved by (0.000, 0.000, 0.000); force (-0.006, -0.018, 0.009); work (0.000)
H20: at (2.694, 0.398, 2.115); moved by (0.000, 0.000, 0.000); force (-0.030, 0.003, 0.000); work (0.000)
H21: at (1.321, -0.700, 2.149); moved by (0.000, 0.000, 0.000); force (-0.007, -0.016, 0.000); work (0.000)
H22: at (0.984, -2.278, 0.114); moved by (0.000, 0.000, 0.000); force (0.093, -0.106, -0.336); work (0.000)
H23: at (1.951, -2.669, -2.307); moved by (0.000, 0.000, 0.000); force (0.886, 2.787, 2.106); work (0.000)
H24: at (3.637, -0.769, -2.973); moved by (0.000, 0.000, 0.000); force (-0.216, -0.270, 0.043); work (0.000)
H25: at (0.358, 1.423, -1.236); moved by (0.000, 0.000, 0.000); force (-0.004, -0.002, 0.002); work (0.000)
H26: at (-1.674, 0.672, -2.465); moved by (0.000, 0.000, 0.000); force (-0.002, -0.003, 0.011); work (0.000)
H27: at (-3.483, -0.501, 1.219); moved by (0.000, 0.000, 0.000); force (-0.004, -0.005, 0.006); work (0.000)
H28: at (-1.468, 0.263, 2.464); moved by (0.000, 0.000, 0.000); force (0.001, 0.003, -0.008); work (0.000)

Sum of the work: 1.445 eV. Energy above the relaxed shape: 1.545 eV

C=C[C@@H](O/C=C/Oc1ccccc1)OC(F)(F)F

C1: at (4.235, 1.865, 1.009); moved by (-0.008, 0.019, 0.026); force (1.135, -3.732, -5.575); work (0.112)
C2: at (3.885, 0.758, 0.167); moved by (-0.051, -0.075, -0.012); force (3.342, 5.202, 2.568); work (0.296)
C3: at (2.810, -0.117, 0.494); moved by (0.015, -0.038, 0.038); force (0.956, -1.691, -4.008); work (0.037)
O4: at (1.970, -0.090, -0.667); moved by (-0.027, 0.043, 0.009); force (1.271, -0.644, 0.862); work (0.027)
C5: at (0.806, -0.741, -0.458); moved by (0.017, 0.027, 0.033); force (-2.515, 1.577, -2.259); work (0.037)
C6: at (-0.282, -0.298, -1.148); moved by (0.001, 0.012, -0.020); force (0.740, -0.968, 1.117); work (0.017)
O7: at (-1.461, -1.035, -1.132); moved by (-0.018, 0.001, -0.018); force (0.619, -0.037, -0.117); work (0.005)
C8: at (-2.633, -0.329, -0.995); moved by (-0.021, -0.006, 0.009); force (2.271, 1.655, 0.167); work (0.028)
C9: at (-2.602, 0.996, -0.575); moved by (0.066, 0.031, -0.088); force (-2.361, 0.161, 0.706); work (0.106)
C10: at (-3.954, 1.603, -0.487); moved by (-0.051, -0.002, -0.089); force (5.111, 2.772, 2.198); work (0.231)
C11: at (-5.068, 0.989, -0.837); moved by (-0.004, 0.024, -0.029); force (-1.237, -3.114, -1.705); work (0.010)
C12: at (-5.003, -0.373, -1.387); moved by (-0.012, -0.041, -0.075); force (3.000, 4.871, 2.749); work (0.221)
C13: at (-3.792, -0.962, -1.377); moved by (-0.023, 0.017, 0.037); force (-0.361, -3.184, -1.831); work (0.057)
O14: at (3.370, -1.464, 0.711); moved by (0.075, -0.043, 0.022); force (-1.313, 1.555, -0.347); work (0.086)
C15: at (3.304, -1.828, 2.009); moved by (0.041, 0.018, 0.051); force (-2.917, -0.605, -2.467); work (0.128)
F16: at (3.880, -0.992, 2.770); moved by (-0.038, 0.040, -0.023); force (1.042, 1.466, 2.054); work (0.014)
F17: at (3.802, -2.992, 2.062); moved by (-0.017, 0.048, 0.048); force (1.779, -2.454, 0.770); work (0.056)
F18: at (2.001, -1.992, 2.405); moved by (-0.011, -0.048, -0.027); force (0.357, 0.766, 0.174); work (0.023)
H19: at (3.701, 2.023, 1.833); moved by (0.030, -0.022, -0.046); force (-2.023, 0.790, 3.285); work (0.115)
H20: at (5.081, 2.518, 0.772); moved by (0.004, 0.019, 0.002); force (-0.489, -0.407, 0.044); work (0.005)
H21: at (4.519, 0.613, -0.685); moved by (0.020, -0.003, 0.033); force (-0.169, -0.445, -0.395); work (0.008)
H22: at (2.259, 0.259, 1.244); moved by (0.036, 0.026, -0.089); force (-1.819, 0.548, 3.253); work (0.170)
H23: at (0.792, -1.616, 0.094); moved by (0.011, 0.046, -0.021); force (0.089, -1.486, 1.135); work (0.046)
H24: at (-0.209, 0.590, -1.761); moved by (0.056, 0.006, -0.023); force (-0.321, -0.016, -0.085); work (0.008)
H25: at (-1.703, 1.500, -0.125); moved by (0.068, 0.043, 0.016); force (-1.166, -0.642, -0.818); work (0.060)
H26: at (-3.884, 2.633, 0.043); moved by (0.066, 0.026, 0.039); force (-0.753, -1.733, -1.212); work (0.071)
H27: at (-6.006, 1.451, -0.748); moved by (0.011, -0.017, -0.013); force (-1.034, 0.575, 0.144); work (0.012)
H28: at (-5.832, -0.851, -1.615); moved by (0.057, -0.011, 0.017); force (-3.656, -2.151, -1.279); work (0.103)
H29: at (-3.759, -2.006, -1.828); moved by (-0.070, -0.025, -0.021); force (0.416, 1.374, 0.870); work (0.041)

Sum of the work: 2.129 eV. Energy above the relaxed shape: 2.120 eV

CC(=O)COC(=S)C[S@@](C)=O

C1: at (-1.689, 1.772, 2.372); moved by (0.000, 0.000, 0.000); force (-0.007, 0.031, 0.006); work (0.000)
C2: at (-0.778, 0.843, 1.626); moved by (0.000, 0.000, 0.000); force (0.046, 0.048, -0.006); work (0.000)
O3: at (-1.025, -0.322, 1.430); moved by (0.000, 0.000, 0.000); force (-0.022, -0.047, -0.012); work (0.000)
C4: at (0.517, 1.474, 1.132); moved by (0.000, 0.000, 0.000); force (0.057, 0.028, 0.114); work (0.000)
O5: at (1.201, 0.640, 0.217); moved by (0.000, 0.000, 0.000); force (-0.463, 0.857, 1.108); work (0.000)
C6: at (0.676, 0.506, -1.007); moved by (0.000, 0.000, 0.000); force (-0.320, 0.998, 1.729); work (0.000)
S7: at (-0.638, 1.290, -1.567); moved by (0.000, 0.000, 0.000); force (0.230, -0.240, -0.137); work (0.000)
C8: at (1.535, -0.472, -1.578); moved by (0.070, 0.016, 0.204); force (-2.968, -2.072, -7.485); work (0.884)
S9: at (1.389, -2.186, -1.079); moved by (0.000, 0.000, 0.000); force (0.123, -1.137, 1.318); work (0.000)
C10: at (-0.385, -2.395, -1.221); moved by (0.000, 0.000, 0.000); force (0.039, 0.274, -0.098); work (0.000)
O11: at (2.009, -3.033, -2.122); moved by (0.000, 0.000, 0.000); force (-0.068, 0.510, -0.192); work (0.000)
H12: at (-2.456, 1.204, 2.887); moved by (0.000, 0.000, 0.000); force (-0.010, -0.006, 0.006); work (0.000)
H13: at (-1.130, 2.385, 3.081); moved by (0.000, 0.000, 0.000); force (-0.002, -0.009, -0.008); work (0.000)
H14: at (-2.155, 2.447, 1.652); moved by (0.000, 0.000, 0.000); force (0.006, -0.013, 0.007); work (0.000)
H15: at (1.192, 1.594, 1.980); moved by (0.000, 0.000, 0.000); force (-0.019, 0.020, 0.016); work (0.000)
H16: at (0.310, 2.448, 0.688); moved by (0.000, 0.000, 0.000); force (0.004, -0.005, 0.003); work (0.000)
H17: at (2.527, -0.247, -1.756); moved by (0.000, 0.000, 0.000); force (2.097, 0.597, 0.487); work (0.000)
H18: at (1.117, -0.567, -2.808); moved by (0.000, 0.000, 0.000); force (1.190, 0.133, 3.167); work (0.000)
H19: at (-0.882, -1.751, -0.496); moved by (0.000, 0.000, 0.000); force (0.003, -0.017, -0.012); work (0.000)
H20: at (-0.574, -3.440, -0.985); moved by (0.000, 0.000, 0.000); force (0.083, 0.031, -0.002); work (0.000)
H21: at (-0.695, -2.174, -2.241); moved by (0.000, 0.000, 0.000); force (0.001, 0.023, -0.007); work (0.000)

Sum of the work: 0.884 eV. Energy above the relaxed shape: 1.030 eV